**Deprotonation enthalpies, computed (isolated molecules, 298.15 K, machine-learned potential, ±3 kJ/mol)**

O=CC(CCc1ccccc1)c1ccc(Cl)cc1:

ion formed: atom; deprotonation enthalpy (kJ/mol)
O=C[C-](CCc1ccccc1)c1ccc(Cl)cc1: C; 1428.3

O=CC(CF)c1ccc(Cl)cc1:

O=C[C-](CF)c1ccc(Cl)cc1: C; 1406.6